**Enthalpies of homolysis, computed (isolated molecules, 298.15 K, some bonds left out, ±2 kJ/mol)**

**C=CCCC(CC#N)OC**

| bond | radicals formed | enthalpy of homolysis (kJ/mol) |
| --- | --- | --- |
| C-C | [CH2]C(CCC=C)OC + [C]#N | 508 |
| C-H | [CH]=CCCC(CC#N)OC + hydrogen atom ([H]) | 465 |
| C-H | C=[C]CCC(CC#N)OC + hydrogen atom ([H]) | 452 |
| C-H | C=CC[CH]C(CC#N)OC + hydrogen atom ([H]) | 422 |
| C-C | vinyl radical ([CH]=C) + [CH2]CC(CC#N)OC | 421 |
| C-H | C=CCC[C](CC#N)OC + hydrogen atom ([H]) | 403 |
| C-H | [CH2]OC(CC#N)CCC=C + hydrogen atom ([H]) | 400 |
| C-H | C=CCCC([CH]C#N)OC + hydrogen atom ([H]) | 391 |
| C-C | [CH2]CC=C + CO[CH]CC#N | 367 |
| C-O | C=CCC[CH]CC#N + methoxy radical (C[O]) | 366 |
| C-H | C=C[CH]CC(CC#N)OC + hydrogen atom ([H]) | 361 |
| C-O | C=CCCC([O])CC#N + methyl radical ([CH3]) | 352 |
| C-C | C=CCC[CH]OC + [CH2]C#N | 335 |
| C-C | allyl radical ([CH2]C=C) + [CH2]C(CC#N)OC | 318 |

**C=CCCC(CC(C)(C)C)OC**

| bond | radicals formed | enthalpy of homolysis (kJ/mol) |
| --- | --- | --- |
| C-H | [CH]=CCCC(CC(C)(C)C)OC + hydrogen atom ([H]) | 466 |
| C-H | C=[C]CCC(CC(C)(C)C)OC + hydrogen atom ([H]) | 452 |
| C-H | [CH2]C(C)(C)CC(CCC=C)OC + hydrogen atom ([H]) | 425 |
| C-C | vinyl radical ([CH]=C) + [CH2]CC(CC(C)(C)C)OC | 418 |
| C-H | C=CC[CH]C(CC(C)(C)C)OC + hydrogen atom ([H]) | 414 |
| C-H | C=CCCC([CH]C(C)(C)C)OC + hydrogen atom ([H]) | 410 |
| C-H | [CH2]OC(CCC=C)CC(C)(C)C + hydrogen atom ([H]) | 397 |
| C-H | C=CCC[C](CC(C)(C)C)OC + hydrogen atom ([H]) | 390 |
| C-H | C=C[CH]CC(CC(C)(C)C)OC + hydrogen atom ([H]) | 363 |
| C-C | C=CCCC(C[C](C)C)OC + methyl radical ([CH3]) | 359 |
| C-O | C=CCC[CH]CC(C)(C)C + methoxy radical (C[O]) | 354 |
| C-C | [CH2]C(CCC=C)OC + tert-butyl radical (C[C](C)C) | 353 |
| C-C | C=CCC[CH]OC + [CH2]C(C)(C)C | 351 |
| C-C | [CH2]CC=C + CO[CH]CC(C)(C)C | 350 |
| C-O | C=CCCC([O])CC(C)(C)C + methyl radical ([CH3]) | 344 |
| C-C | allyl radical ([CH2]C=C) + [CH2]C(CC(C)(C)C)OC | 313 |

**C=CCCC(CC)CCN**

| bond | radicals formed | enthalpy of homolysis (kJ/mol) |
| --- | --- | --- |
| C-H | [CH]=CCCC(CC)CCN + hydrogen atom ([H]) | 465 |
| C-H | C=[C]CCC(CC)CCN + hydrogen atom ([H]) | 450 |
| C-H | [CH2]CC(CCN)CCC=C + hydrogen atom ([H]) | 421 |
| C-C | vinyl radical ([CH]=C) + [CH2]CC(CC)CCN | 417 |
| N-H | C=CCCC(CC)CC[NH] + hydrogen atom ([H]) | 417 |
| C-H | C=CCCC([CH]CN)CC + hydrogen atom ([H]) | 412 |
| C-H | C=CCCC([CH]C)CCN + hydrogen atom ([H]) | 409 |
| C-H | C=CCC[C](CC)CCN + hydrogen atom ([H]) | 404 |
| C-H | C=CC[CH]C(CC)CCN + hydrogen atom ([H]) | 404 |
| C-H | C=CCCC(CC)C[CH]N + hydrogen atom ([H]) | 383 |
| C-C | [CH2]C(CCN)CCC=C + methyl radical ([CH3]) | 369 |
| C-C | C=CCC[CH]CC + [CH2]CN | 360 |
| C-C | [CH2]CC=C + CC[CH]CCN | 359 |
| C-H | C=C[CH]CC(CC)CCN + hydrogen atom ([H]) | 355 |
| C-C | C=CCC[CH]CCN + ethyl radical ([CH2]C) | 354 |
| C-N | [CH2]CC(CC)CCC=C + amino radical ([NH2]) | 354 |
| C-C | [CH2]C(CC)CCC=C + [CH2]N | 337 |
| C-C | allyl radical ([CH2]C=C) + [CH2]C(CC)CCN | 307 |

**C=CCCC(CC=O)C1CC1**

| bond | radicals formed | enthalpy of homolysis (kJ/mol) |
| --- | --- | --- |
| C-H | [CH]=CCCC(CC=O)C1CC1 + hydrogen atom ([H]) | 463 |
| C-H | C=CCCC(CC=O)C1[CH]C1 + hydrogen atom ([H]) | 455 |
| C-H | C=[C]CCC(CC=O)C1CC1 + hydrogen atom ([H]) | 447 |
| C-H | C=CCCC(CC=O)[C]1CC1 + hydrogen atom ([H]) | 445 |
| C-C | vinyl radical ([CH]=C) + [CH2]CC(CC=O)C1CC1 | 421 |
| C-H | C=CC[CH]C(CC=O)C1CC1 + hydrogen atom ([H]) | 415 |
| C-C | C=CCC[CH]CC=O + [CH]1CC1 | 407 |
| C-H | C=CCC[C](CC=O)C1CC1 + hydrogen atom ([H]) | 404 |
| C-H | C=CCCC([CH]C=O)C1CC1 + hydrogen atom ([H]) | 378 |
| C-H | C=CCCC(C[C]=O)C1CC1 + hydrogen atom ([H]) | 373 |
| C-C | [CH2]CC=C + O=CC[CH]C1CC1 | 362 |
| C-H | C=C[CH]CC(CC=O)C1CC1 + hydrogen atom ([H]) | 353 |
| C-C | [CH2]C(CCC=C)C1CC1 + formyl radical ([CH]=O) | 351 |
| C-C | C=CCC[CH]C1CC1 + [CH2]C=O | 335 |
| C-C | allyl radical ([CH2]C=C) + [CH2]C(CC=O)C1CC1 | 313 |

**C=CCCC(CN)CC(N)=O**

| bond | radicals formed | enthalpy of homolysis (kJ/mol) |
| --- | --- | --- |
| N-H | C=CCCC(CN)CC([NH])=O + hydrogen atom ([H]) | 476 |
| C-H | [CH]=CCCC(CN)CC(N)=O + hydrogen atom ([H]) | 467 |
| C-H | C=[C]CCC(CN)CC(N)=O + hydrogen atom ([H]) | 451 |
| N-H | C=CCCC(C[NH])CC(N)=O + hydrogen atom ([H]) | 423 |
| C-N | C=CCCC(CN)C[C]=O + amino radical ([NH2]) | 421 |
| C-H | C=CC[CH]C(CN)CC(N)=O + hydrogen atom ([H]) | 416 |
| C-H | C=CCC[C](CN)CC(N)=O + hydrogen atom ([H]) | 403 |
| C-H | C=CCCC([CH]C(N)=O)CN + hydrogen atom ([H]) | 402 |
| C-H | C=CCCC([CH]N)CC(N)=O + hydrogen atom ([H]) | 389 |
| C-C | [CH2]C(CN)CCC=C + N[C]=O | 377 |
| C-N | [CH2]C(CCC=C)CC(N)=O + amino radical ([NH2]) | 370 |
| C-C | [CH2]CC=C + NC[CH]CC(N)=O | 367 |
| C-C | C=CCC[CH]CN + [CH2]C(N)=O | 367 |
| C-H | C=C[CH]CC(CN)CC(N)=O + hydrogen atom ([H]) | 359 |
| C-C | C=CCC[CH]CC(N)=O + [CH2]N | 345 |
| C-C | allyl radical ([CH2]C=C) + [CH2]C(CN)CC(N)=O | 312 |

**C=CCCC(N)CC=C**

| bond | radicals formed | enthalpy of homolysis (kJ/mol) |
| --- | --- | --- |
| C-H | [CH]=CCCC(N)CC=C + hydrogen atom ([H]) | 466 |
| C-H | [CH]=CCC(N)CCC=C + hydrogen atom ([H]) | 465 |
| C-H | C=[C]CC(N)CCC=C + hydrogen atom ([H]) | 450 |
| C-H | C=[C]CCC(N)CC=C + hydrogen atom ([H]) | 450 |
| C-C | [CH2]C(N)CCC=C + vinyl radical ([CH]=C) | 423 |
| N-H | C=CCCC([NH])CC=C + hydrogen atom ([H]) | 419 |
| C-C | vinyl radical ([CH]=C) + [CH2]CC(N)CC=C | 416 |
| C-H | C=CC[CH]C(N)CC=C + hydrogen atom ([H]) | 415 |
| C-H | C=CCC[C](N)CC=C + hydrogen atom ([H]) | 382 |
| C-N | C=CC[CH]CCC=C + amino radical ([NH2]) | 363 |
| C-H | C=C[CH]C(N)CCC=C + hydrogen atom ([H]) | 358 |
| C-H | C=C[CH]CC(N)CC=C + hydrogen atom ([H]) | 353 |
| C-C | [CH2]CC=C + C=CC[CH]N | 344 |
| C-C | allyl radical ([CH2]C=C) + [CH2]C(N)CC=C | 316 |
| C-C | C=CCC[CH]N + allyl radical ([CH2]C=C) | 287 |

**CC(=O)C(CCO)CC1CC1**

| bond | radicals formed | enthalpy of homolysis (kJ/mol) |
| --- | --- | --- |
| C-H | CC(=O)C(CCO)CC1[CH]C1 + hydrogen atom ([H]) | 451 |
| C-H | CC(=O)C(CCO)C[C]1CC1 + hydrogen atom ([H]) | 442 |
| O-H | CC(=O)C(CC[O])CC1CC1 + hydrogen atom ([H]) | 437 |
| C-H | CC(=O)C([CH]CO)CC1CC1 + hydrogen atom ([H]) | 412 |
| C-C | [CH2]C(CCO)C(C)=O + [CH]1CC1 | 408 |
| C-H | [CH2]C(=O)C(CCO)CC1CC1 + hydrogen atom ([H]) | 407 |
| C-H | CC(=O)C([CH]C1CC1)CCO + hydrogen atom ([H]) | 403 |
| C-O | [CH2]CC(CC1CC1)C(C)=O + hydroxyl radical ([OH]) | 395 |
| C-H | CC(=O)C(C[CH]O)CC1CC1 + hydrogen atom ([H]) | 385 |
| C-H | CC(=O)[C](CCO)CC1CC1 + hydrogen atom ([H]) | 368 |
| C-C | [CH2]C(CC1CC1)C(C)=O + [CH2]O | 363 |
| C-C | methyl radical ([CH3]) + O=[C]C(CCO)CC1CC1 | 353 |
| C-C | acetyl radical (C[C]=O) + OCC[CH]CC1CC1 | 346 |
| C-C | CC(=O)[CH]CC1CC1 + [CH2]CO | 341 |
| C-C | CC(=O)[CH]CCO + [CH2]C1CC1 | 321 |

**CC(=O)C(CCO)CS(C)(=O)=O**

| bond | radicals formed | enthalpy of homolysis (kJ/mol) |
| --- | --- | --- |
| O-H | CC(=O)C(CC[O])CS(C)(=O)=O + hydrogen atom ([H]) | 451 |
| C-H | [CH2]S(=O)(=O)CC(CCO)C(C)=O + hydrogen atom ([H]) | 436 |
| C-H | CC(=O)C([CH]S(C)(=O)=O)CCO + hydrogen atom ([H]) | 418 |
| C-H | CC(=O)C([CH]CO)CS(C)(=O)=O + hydrogen atom ([H]) | 414 |
| C-H | [CH2]C(=O)C(CCO)CS(C)(=O)=O + hydrogen atom ([H]) | 406 |
| C-O | [CH2]CC(CS(C)(=O)=O)C(C)=O + hydroxyl radical ([OH]) | 401 |
| C-H | CC(=O)C(C[CH]O)CS(C)(=O)=O + hydrogen atom ([H]) | 400 |
| C-C | [CH2]C(CS(C)(=O)=O)C(C)=O + [CH2]O | 368 |
| C-H | CC(=O)[C](CCO)CS(C)(=O)=O + hydrogen atom ([H]) | 361 |
| C-C | methyl radical ([CH3]) + CS(=O)(=O)CC([C]=O)CCO | 358 |
| C-C | CC(=O)[CH]CCO + [CH2]S(C)(=O)=O | 356 |
| C-C | CC(=O)[CH]CS(C)(=O)=O + [CH2]CO | 345 |
| C-C | acetyl radical (C[C]=O) + CS(=O)(=O)C[CH]CCO | 332 |
| C-S | CC(=O)C(CCO)C[S](=O)=O + methyl radical ([CH3]) | 308 |
| C-S | [CH2]C(CCO)C(C)=O + C[S](=O)=O | 307 |